Distorted molecules: calculated positions (Å) and forces (kJ/mol/Å, ±0.9); atoms in the order of the SMILES, hydrogens last

N#C[C@](O)(CCN)CCO:

Energy above the relaxed shape: 121.2 kJ/mol

atom x y z Fx Fy Fz
N1 -2.337 -1.561 1.626 -365.6 -352.4 348.6
C2 -1.672 -0.904 1.028 378.1 343.2 -418.1
C3 -0.785 -0.104 0.155 135.9 270.0 -76.5
O4 -0.945 -0.311 -1.284 -94.0 66.1 206.5
C5 0.732 -0.351 0.519 -271.7 -332.1 -409.0
C6 1.000 -1.875 0.305 170.2 88.6 109.3
N7 0.924 -2.257 -1.089 -285.5 -371.5 58.5
C8 -1.150 1.474 0.423 181.2 -249.7 -231.6
C9 -0.263 2.429 -0.414 -235.9 30.5 191.1
O10 0.981 2.587 0.211 -23.4 -107.0 41.2
H11 -0.572 -1.181 -1.427 51.4 -62.1 -40.2
H12 1.343 0.169 -0.179 35.8 78.5 -15.7
H13 0.870 -0.147 1.477 92.4 123.0 397.1
H14 1.999 -2.080 0.715 7.9 11.3 -8.0
H15 0.375 -2.470 0.965 -54.6 -7.9 -47.4
H16 0.809 -3.331 -1.159 19.1 236.3 15.2
H17 1.696 -2.063 -1.637 188.8 80.2 -84.4
H18 -2.157 1.509 0.106 -111.0 53.3 -13.8
H19 -1.020 1.633 1.447 -1.7 49.3 156.0
H20 -0.815 3.387 -0.378 25.6 -15.4 -16.5
H21 -0.261 2.106 -1.421 49.3 -47.5 -103.4
H22 1.396 3.262 -0.276 107.8 115.4 -59.0

C=CCSCc1ccc(C(F)(F)F)cc1:

Energy above the relaxed shape: 449.9 kJ/mol

atom x y z Fx Fy Fz
C1 -1.384 -2.381 -1.696 -1349.1 266.4 501.0
C2 -0.247 -2.647 -1.909 1207.4 -379.0 -495.8
C3 0.962 -2.319 -1.040 -298.4 -328.4 56.7
S4 2.021 -1.350 -1.852 243.0 300.5 -82.4
C5 1.058 0.178 -1.855 156.0 136.2 -223.5
C6 0.625 0.855 -0.628 -73.7 -263.5 -14.9
C7 1.511 0.994 0.392 155.8 253.2 497.2
C8 1.084 1.495 1.696 -805.2 -202.2 -968.9
C9 -0.424 1.711 1.861 646.8 -58.1 107.6
C10 -0.818 2.102 3.156 -27.2 190.2 621.7
F11 0.098 2.952 3.881 -123.3 -98.4 -213.9
F12 -1.993 2.757 3.168 49.1 -40.7 -7.0
F13 -0.922 1.095 4.127 -23.5 53.1 -192.4
C14 -1.290 1.369 0.951 420.5 -218.5 -582.8
C15 -0.698 0.849 -0.352 -460.7 135.8 95.4
H16 -2.297 -2.689 -2.218 76.8 14.4 -62.8
H17 -1.831 -1.970 -0.649 164.6 -53.5 -207.4
H18 0.086 -3.166 -2.997 -88.2 131.5 282.9
H19 1.519 -3.239 -0.880 -7.1 -29.9 19.2
H20 0.556 -2.024 -0.090 25.4 62.1 65.6
H21 1.756 0.891 -2.358 -39.1 -51.6 -2.1
H22 0.233 0.037 -2.526 -48.1 -3.5 -28.8
H23 2.605 0.869 0.290 -81.1 -14.9 -25.1
H24 1.682 1.584 2.388 554.6 112.4 675.2
H25 -2.262 1.495 0.978 -444.1 43.2 49.6
H26 -1.496 0.573 -1.152 169.1 43.1 135.8